Computed bond strengths (isolated molecules, 298.15 K, some bonds left out, machine-learned potential, ±0.02 eV):

SC1=CC(Cl)C1

bond	radicals formed	bond dissociation enthalpy (eV)
C-H	SC1=[C]C(Cl)C1 + [H] (hydrogen atom)	4.982
C-H	SC1=CC(Cl)[CH]1 + [H] (hydrogen atom)	4.006
C-S	[SH] (sulfanyl radical) + ClC1C=[C]C1	3.941
C-H	SC1=C[C](Cl)C1 + [H] (hydrogen atom)	3.926
S-H	[S]C1=CC(Cl)C1 + [H] (hydrogen atom)	3.510
C-Cl	SC1=C[CH]C1 + [Cl] (chlorine atom)	3.285

CS(=O)CN=C=S

bond	radicals formed	bond dissociation enthalpy (eV)
C-H	[CH2]S(=O)CN=C=S + [H] (hydrogen atom)	4.424
C-H	CS(=O)[CH]N=C=S + [H] (hydrogen atom)	3.881
C-N	[CH2]S(C)=O + [N]=C=S	3.095
C-S	[CH3] (methyl radical) + O=[S]CN=C=S	2.435
C-S	C[S]=O + [CH2]N=C=S	1.842

NCN1CCC(F)CC1

bond	radicals formed	bond dissociation enthalpy (eV)
C-F	NCN1CC[CH]CC1 + [F] (fluorine atom)	5.003
C-H	NCN1C[CH]C(F)CC1 + [H] (hydrogen atom)	4.396
N-H	[NH]CN1CCC(F)CC1 + [H] (hydrogen atom)	4.376
C-H	NCN1CC[C](F)CC1 + [H] (hydrogen atom)	4.327
C-H	NCN1[CH]CC(F)CC1 + [H] (hydrogen atom)	4.035
C-H	N[CH]N1CCC(F)CC1 + [H] (hydrogen atom)	4.004
C-N	[NH2] (amino radical) + [CH2]N1CCC(F)CC1	3.497
C-N	[CH2]N + FC1CC[N]CC1	3.328

CC(=O)ON=CC(C)C

bond	radicals formed	bond dissociation enthalpy (eV)
C-H	[CH2]C(C)C=NOC(C)=O + [H] (hydrogen atom)	4.433
C-H	[CH2]C(=O)ON=CC(C)C + [H] (hydrogen atom)	4.281
C-C	[CH]=NOC(C)=O + C[CH]C (isopropyl radical)	4.155
C-C	[CH3] (methyl radical) + CC(C)C=NO[C]=O	3.984
C-H	C[C](C)C=NOC(C)=O + [H] (hydrogen atom)	3.572
C-C	C[CH]C=NOC(C)=O + [CH3] (methyl radical)	3.242
C-O	C[C]=O (acetyl radical) + CC(C)C=N[O]	3.172
N-O	CC([O])=O + CC(C)C=[N]	2.180

COC1CCCC(C)C1

bond	radicals formed	bond dissociation enthalpy (eV)
C-H	[CH2]C1CCCC(OC)C1 + [H] (hydrogen atom)	4.417
C-H	COC1[CH]C(C)CCC1 + [H] (hydrogen atom)	4.323
C-H	COC1[CH]CCC(C)C1 + [H] (hydrogen atom)	4.316
C-H	COC1CC[CH]C(C)C1 + [H] (hydrogen atom)	4.311
C-H	COC1C[CH]CC(C)C1 + [H] (hydrogen atom)	4.283
C-H	COC1CCC[C](C)C1 + [H] (hydrogen atom)	4.210
C-H	[CH2]OC1CCCC(C)C1 + [H] (hydrogen atom)	4.125
C-H	CO[C]1CCCC(C)C1 + [H] (hydrogen atom)	4.122
C-C	COC1C[CH]CCC1 + [CH3] (methyl radical)	3.864
C-O	C[O] (methoxy radical) + CC1C[CH]CCC1	3.750
C-O	[CH3] (methyl radical) + CC1CCCC([O])C1	3.613

C=CC(O)C=CC(C)=O

bond	radicals formed	bond dissociation enthalpy (eV)
C-H	[CH]=CC(O)C=CC(C)=O + [H] (hydrogen atom)	4.827
C-H	C=[C]C(O)C=CC(C)=O + [H] (hydrogen atom)	4.783
C-H	C=CC(O)C=[C]C(C)=O + [H] (hydrogen atom)	4.731
O-H	C=CC([O])C=CC(C)=O + [H] (hydrogen atom)	4.674
C-H	C=CC(O)[C]=CC(C)=O + [H] (hydrogen atom)	4.657
C-C	[CH]=CC(O)C=C + C[C]=O (acetyl radical)	4.195
C-H	[CH2]C(=O)C=CC(O)C=C + [H] (hydrogen atom)	4.154
C-C	C=CC(O)C=C[C]=O + [CH3] (methyl radical)	3.651
C-C	C=C[CH]O + [CH]=CC(C)=O	3.543
C-C	[CH]=C (vinyl radical) + CC(=O)C=C[CH]O	3.378
C-O	C=C[CH]C=CC(C)=O + [OH] (hydroxyl radical)	3.051
C-H	C=C[C](O)C=CC(C)=O + [H] (hydrogen atom)	2.622

CC(O)=CC(=O)O

bond	radicals formed	bond dissociation enthalpy (eV)
C-O	C[C]=CC(=O)O + [OH] (hydroxyl radical)	5.184
C-H	CC(O)=[C]C(=O)O + [H] (hydrogen atom)	5.108
C-C	[CH]=C(C)O + O=[C]O	5.076
O-H	CC(O)=CC([O])=O + [H] (hydrogen atom)	4.898
C-O	CC(O)=C[C]=O + [OH] (hydroxyl radical)	4.857
C-C	[CH3] (methyl radical) + O=C(O)C=[C]O	4.577
C-H	[CH2]C(O)=CC(=O)O + [H] (hydrogen atom)	3.975

C=CN(C)CC

bond	radicals formed	bond dissociation enthalpy (eV)
C-H	[CH]=CN(C)CC + [H] (hydrogen atom)	4.891
C-H	C=[C]N(C)CC + [H] (hydrogen atom)	4.636
C-H	[CH2]CN(C)C=C + [H] (hydrogen atom)	4.414
C-N	[CH]=C (vinyl radical) + CC[N]C	4.137
C-H	C=CN(C)[CH]C + [H] (hydrogen atom)	3.971
C-H	[CH2]N(C=C)CC + [H] (hydrogen atom)	3.944
C-C	[CH2]N(C)C=C + [CH3] (methyl radical)	3.480
C-N	C=C[N]C + [CH2]C (ethyl radical)	3.015
C-N	C=C[N]CC + [CH3] (methyl radical)	2.992